Bonds broken and formed, calculated (gas phase, 298.15 K, bond dissociation enthalpies in kJ/mol, ±1.8 kJ/mol)

C=CCCCF + hydrogen bromide, Br -> FCBr + 1-butene, C=CCC: ΔH 34 kJ/mol
  broken: C-C in C=CCCCF 386, Br-H in hydrogen bromide, Br 365
  formed: C-Br in FCBr 292, C-H in 1-butene, C=CCC 425

C=CCCCOC(C)=O + water, O -> CC(=O)OCO + 1-butene, C=CCC: ΔH 26 kJ/mol
  broken: C-C in C=CCCCOC(C)=O 376, O-H in water, O 496
  formed: C-O in CC(=O)OCO 421, C-H in 1-butene, C=CCC 425

C=CCCOC + water, O -> methyl hydroperoxide, COO + 1-butene, C=CCC: ΔH 247 kJ/mol
  broken: O-C in C=CCCOC 360, O-H in water, O 496
  formed: O-O in methyl hydroperoxide, COO 184, C-H in 1-butene, C=CCC 425

C=CCCSC + ammonia, N -> C=CCCN + methanethiol, CS: ΔH 33 kJ/mol
  broken: C-S in C=CCCSC 305, N-H in ammonia, N 449
  formed: C-N in C=CCCN 361, S-H in methanethiol, CS 360